# Vibrations (calculated, isolated molecules, harmonic)

## C[C@@H](CN(C)C)S(C)(=O)=O, C6H15NO2S

Harmonic vibrations (cm^-1): 44, 49, 98, 159, 191, 194, 228, 232, 253, 268, 291, 331, 352, 379, 416, 472, 489, 532, 537, 654, 780, 866, 936, 946, 975, 984, 1048, 1067, 1077, 1105, 1118, 1134, 1174, 1185, 1230, 1284, 1308, 1317, 1341, 1349, 1360, 1411, 1425, 1445, 1451, 1470, 1475, 1493, 1495, 1500, 1507, 1509, 1514, 1519, 2927, 2946, 2951, 3050, 3058, 3067, 3081, 3082, 3093, 3124, 3125, 3130, 3157, 3163, 3185
Zero-point energy: 136.0 kcal/mol
Entropy at 298.15 K (vibrations below 60 cm^-1 counted as 60): 453.0 J/(mol K)
Rotational constants (GHz): 1.775, 0.801, 0.717

## C#C[C@@H](C=C)C[C@H](C=C)OC(C)=O, C11H14O2

Harmonic vibrations (cm^-1): 26, 40, 47, 66, 75, 92, 108, 134, 176, 190, 232, 282, 287, 332, 389, 417, 454, 531, 578, 611, 613, 630, 651, 658, 681, 695, 799, 886, 937, 942, 948, 971, 998, 1007, 1016, 1020, 1042, 1046, 1070, 1121, 1137, 1151, 1234, 1262, 1274, 1310, 1324, 1336, 1370, 1391, 1401, 1416, 1449, 1452, 1477, 1480, 1488, 1692, 1698, 1810, 2173, 3030, 3047, 3064, 3077, 3102, 3138, 3148, 3154, 3159, 3165, 3182, 3247, 3249, 3460
Zero-point energy: 139.2 kcal/mol
Entropy at 298.15 K (vibrations below 60 cm^-1 counted as 60): 516.9 J/(mol K)
Rotational constants (GHz): 1.172, 0.468, 0.421